# Proton affinities (calculated, isolated molecules, 298.15 K, from a machine-learned potential, ±2 kJ/mol)

## O=C(CC(F)(F)F)OP(=O)(O)O

ion formed: atom; proton affinity (kJ/mol)
O=C(CC(F)(F)F)OP(O)(O)=[OH+]: O; 821.8
O=P(O)(O)OC(=[OH+])CC(F)(F)F: O; 795.7
O=C(CC(F)(F)F)[OH+]P(=O)(O)O: O; 685.4

## O=C(CC(F)F)OP(=O)(O)O

O=C(CC(F)F)OP(O)(O)=[OH+]: O; 829.2
O=P(O)(O)OC(=[OH+])CC(F)F: O; 777.3
O=C(CC(F)F)[OH+]P(=O)(O)O: O; 704.8

## O=C(CC1CCC1)OP(=O)(O)O

O=C(CC1CCC1)OP(O)(O)=[OH+]: O; 853.9
O=P(O)(O)OC(=[OH+])CC1CCC1: O; 837.7

## O=C(CCCO)OP(=O)(O)O

O=C(CCCO)OP(O)(O)=[OH+]: O; 896.1
O=P(O)(O)OC(=[OH+])CCCO: O; 854.1